# Bond dissociation enthalpies of C1CCc2nsnc2C1, calculated (isolated molecules, 298.15 K, ±2 kJ/mol)

| bond | radicals formed | bond dissociation enthalpy (kJ/mol) |
| --- | --- | --- |
| C-H | [CH]1CCc2nsnc2C1 + [H] | 415 |
| C-H | [CH]1CCCc2nsnc21 + [H] | 367 |